Geometry (calculated, isolated molecules, Å, at the energy minimum):

Cn1nnc(C(C)(C)C)c1S[C@@](O)(S)OC(F)(F)F, C9H14F3N3O2S2:

Rotational constants (GHz): 0.482, 0.245, 0.212

33
Cn1nnc(C(C)(C)C)c1S[C@@](O)(S)OC(F)(F)F C9H14F3N3O2S2
C -1.300 -2.524 1.800
N -0.661 -1.230 1.658
N -0.918 -0.273 2.539
N -0.229 0.785 2.202
C 0.498 0.521 1.083
C 1.407 1.601 0.544
C 2.335 2.042 1.682
C 0.542 2.793 0.117
C 2.257 1.143 -0.637
C 0.222 -0.790 0.708
S 0.736 -1.804 -0.612
C -0.606 -1.410 -1.795
O -0.801 -0.069 -1.972
S -0.189 -2.201 -3.368
O -1.775 -2.075 -1.287
C -3.003 -1.575 -1.581
F -3.175 -1.311 -2.865
F -3.882 -2.495 -1.213
F -3.267 -0.465 -0.892
H -0.669 -3.278 1.343
H -2.270 -2.522 1.310
H -1.419 -2.713 2.861
H 2.976 2.853 1.337
H 1.760 2.385 2.538
H 2.970 1.215 2.002
H 1.182 3.618 -0.197
H -0.104 2.535 -0.725
H -0.083 3.128 0.943
H 1.650 0.863 -1.496
H 2.888 0.295 -0.373
H 2.905 1.968 -0.937
H -0.807 0.356 -1.100
H 0.828 -1.367 -3.615

Cn1nnc([C@@H](Cl)/C=C/c2nccc3ncccc23)c1Cl, C14H11Cl2N5:

Rotational constants (GHz): 0.530, 0.127, 0.122

32
Cn1nnc([C@@H](Cl)/C=C/c2nccc3ncccc23)c1Cl C14H11Cl2N5
C -3.545 -3.892 2.100
N -2.162 -3.488 2.223
N -1.454 -3.777 3.327
N -0.250 -3.302 3.159
C -0.167 -2.699 1.947
C 1.083 -2.045 1.478
Cl 1.768 -2.960 0.090
C 0.868 -0.595 1.172
C 1.073 0.009 0.001
C 0.809 1.442 -0.206
N 0.353 2.129 0.825
C 0.096 3.448 0.670
C 0.275 4.130 -0.504
C 0.758 3.428 -1.626
N 0.933 4.110 -2.794
C 1.389 3.432 -3.821
C 1.708 2.055 -3.786
C 1.533 1.363 -2.620
C 1.040 2.047 -1.483
C -1.397 -2.814 1.343
Cl -1.978 -2.308 -0.166
H -3.800 -4.412 3.017
H -4.179 -3.017 1.976
H -3.665 -4.553 1.247
H 1.812 -2.149 2.280
H 0.496 -0.013 2.008
H 1.441 -0.575 -0.828
H -0.271 3.953 1.553
H 0.057 5.184 -0.594
H 1.521 3.988 -4.741
H 2.083 1.570 -4.675
H 1.771 0.311 -2.575

Cn1nnc([C@@H](O)C[C@@H]2O[C@@H](Nc3ccncn3)C[C@@H]2CO)n1, C13H19N7O3:

Rotational constants (GHz): 0.536, 0.097, 0.093

42
Cn1nnc([C@@H](O)C[C@@H]2O[C@@H](Nc3ccncn3)C[C@@H]2CO)n1 C13H19N7O3
C -2.175 -4.589 -4.151
N -2.619 -3.643 -3.152
N -3.884 -3.515 -2.812
N -3.913 -2.604 -1.868
C -2.635 -2.219 -1.674
C -2.269 -1.161 -0.681
O -3.231 -1.126 0.358
C -0.905 -1.412 -0.067
C -0.533 -0.309 0.908
O -0.556 0.957 0.206
C 0.726 1.537 0.175
N 0.731 2.598 1.181
C 1.630 3.619 1.126
C 1.451 4.793 1.881
C 2.431 5.749 1.781
N 3.524 5.605 1.008
C 3.584 4.463 0.340
N 2.705 3.456 0.348
C 1.700 0.425 0.515
C 0.883 -0.413 1.493
C 1.420 -1.817 1.680
O 0.619 -2.603 2.549
N -1.791 -2.862 -2.473
H -1.571 -5.358 -3.678
H -1.588 -4.067 -4.900
H -3.062 -5.024 -4.595
H -2.250 -0.196 -1.199
H -4.084 -1.354 -0.023
H -0.167 -1.475 -0.869
H -0.929 -2.366 0.461
H -1.291 -0.260 1.687
H 0.899 1.970 -0.811
H -0.190 2.822 1.520
H 0.583 4.933 2.509
H 2.355 6.676 2.334
H 4.449 4.321 -0.295
H 2.628 0.813 0.925
H 1.927 -0.146 -0.388
H 0.886 0.093 2.463
H 1.434 -2.349 0.730
H 2.451 -1.765 2.041
H 0.632 -2.198 3.418

Cn1nnc(N(C#N)S(=O)(=O)[C@@H]2CSC[C@H](CN)C2)n1, C9H15N7O2S2:

Rotational constants (GHz): 0.445, 0.170, 0.167

35
Cn1nnc(N(C#N)S(=O)(=O)[C@@H]2CSC[C@H](CN)C2)n1 C9H15N7O2S2
C -0.291 5.675 1.779
N -0.109 4.319 1.307
N -0.026 3.288 2.123
N 0.110 2.227 1.361
C 0.120 2.696 0.104
N 0.269 1.864 -1.012
C -0.622 1.924 -2.017
N -1.408 1.964 -2.868
S 1.620 0.819 -1.123
O 2.672 1.506 -0.460
O 1.684 0.460 -2.496
C 1.121 -0.580 -0.137
C 2.330 -1.507 -0.020
S 1.962 -2.879 1.089
C 0.504 -3.498 0.228
C -0.582 -2.442 0.078
C -1.830 -3.044 -0.561
N -2.392 -4.083 0.297
C -0.098 -1.258 -0.755
N -0.012 4.011 0.025
H 0.531 6.287 1.423
H -1.233 6.060 1.402
H -0.299 5.636 2.862
H 0.886 -0.150 0.839
H 2.612 -1.888 -1.003
H 3.180 -0.979 0.408
H 0.132 -4.338 0.811
H 0.801 -3.873 -0.755
H -0.846 -2.082 1.079
H -1.552 -3.505 -1.512
H -2.534 -2.236 -0.792
H -3.115 -4.594 -0.190
H -2.829 -3.665 1.108
H 0.158 -1.598 -1.763
H -0.911 -0.537 -0.857

Cn1nnc(NS(=O)(=O)[C@@H]2CS[C@@H]3OCN[C@@H]3C2)n1, C8H14N6O3S2:

Rotational constants (GHz): 0.727, 0.182, 0.166

33
Cn1nnc(NS(=O)(=O)[C@@H]2CS[C@@H]3OCN[C@@H]3C2)n1 C8H14N6O3S2
C 2.760 3.805 2.544
N 1.647 2.920 2.808
N 0.982 2.932 3.940
N 0.067 1.991 3.845
C 0.235 1.460 2.622
N -0.582 0.459 2.123
S 0.027 -0.815 1.246
O -1.025 -1.786 1.296
O 1.340 -1.140 1.690
C 0.147 -0.110 -0.388
C -1.212 0.417 -0.848
S -1.206 0.702 -2.625
C -1.147 -1.037 -3.084
O -2.402 -1.650 -2.863
C -2.120 -2.974 -2.387
N -0.946 -2.884 -1.567
C -0.125 -1.897 -2.261
C 0.811 -1.113 -1.355
N 1.215 2.022 1.930
H 2.547 4.391 1.655
H 3.659 3.215 2.393
H 2.866 4.448 3.409
H -1.327 0.169 2.742
H 0.831 0.726 -0.234
H -2.013 -0.286 -0.624
H -1.442 1.362 -0.362
H -0.896 -1.047 -4.146
H -2.984 -3.327 -1.834
H -1.926 -3.624 -3.245
H -1.196 -2.559 -0.640
H 0.500 -2.428 -2.983
H 1.475 -0.534 -1.996
H 1.441 -1.808 -0.800